Geometry, computed (isolated molecules, Å, at the energy minimum)

21
C8H8N4S
C 1.04 -0.57 -0.52
H 2.07 1.21 -0.82
C 0.29 1.80 -0.16
H -1.07 -3.15 -0.98
H -1.40 2.85 1.84
S 0.65 3.40 -0.40
N 1.17 0.83 -0.55
C 2.17 -1.34 -0.26
C -0.16 -2.62 -0.77
H -0.90 0.42 0.75
C 2.05 -2.72 -0.27
C -0.15 -1.23 -0.80
H 2.92 -3.34 -0.07
H 3.12 -0.87 -0.04
N -0.85 1.37 0.43
C -1.80 2.32 0.97
H -2.03 3.07 0.22
N -3.97 1.02 1.65
N 0.91 -3.37 -0.51
C -3.02 1.61 1.35
H -1.05 -0.69 -1.08

Structure: N#CCNC(=S)Nc1ccncc1

19
C6H9N3S
H 1.48 -1.74 -1.10
C 0.71 -1.59 -0.35
H 0.40 -3.14 1.28
H -1.20 0.82 0.28
C 0.27 -0.91 1.65
H 1.63 0.24 0.37
H -0.81 -1.02 1.74
H 0.67 -0.50 2.57
H 1.95 -2.28 1.32
C -0.03 1.58 -1.19
C -2.24 2.48 -0.88
H -0.90 3.06 -2.31
N -1.07 2.45 -1.53
S 1.37 1.61 -2.07
N -3.22 2.43 -0.26
H -0.26 -1.86 -0.76
C 0.64 -0.21 0.33
C 0.90 -2.20 1.06
N -0.29 0.78 -0.15

Structure: N#CNC(=S)NC1CCC1

11
C3H3N3OS
C -1.12 -0.56 -2.03
H -0.30 -1.27 -0.28
C 0.79 -0.44 1.63
H 0.84 1.57 1.24
S -0.31 2.20 -1.10
N -1.67 -0.73 -3.03
H 1.30 -0.19 2.57
C -0.09 0.77 -0.36
N 0.55 0.68 0.88
O 0.49 -1.57 1.33
N -0.49 -0.45 -0.85

Structure: N#CNC(=S)NC=O

12
C3H4FN3S
H 0.19 -2.20 -0.80
H -1.15 0.15 0.35
H -1.53 -2.05 -0.30
N 0.73 1.63 -0.06
C -0.38 2.27 0.32
C -0.50 -1.80 -0.07
N -1.38 2.75 0.66
H 1.58 2.14 -0.23
F -0.20 -2.35 1.16
C 0.80 0.25 -0.26
S 2.21 -0.43 -0.74
N -0.38 -0.38 -0.03

Structure: N#CNC(=S)NCF

22
C9H6F3N3S
H 1.06 -0.11 2.15
C 0.02 0.00 0.40
H -2.10 -0.35 0.30
F -1.19 0.01 -4.39
C -0.01 -0.21 -2.37
C 0.99 0.13 4.33
F 0.18 -1.64 -4.22
F 0.94 0.36 -4.44
N -0.27 0.48 4.02
H -0.90 0.81 4.73
C 1.20 0.12 -0.32
N 0.13 0.08 1.81
H -2.12 -0.52 -2.16
H 2.11 0.11 -2.26
C -0.77 0.50 2.71
C -1.18 -0.24 -0.26
H 2.13 0.31 0.20
S -2.31 1.04 2.49
C -0.02 -0.36 -3.86
N 2.09 -0.19 4.50
C 1.19 0.01 -1.70
C -1.19 -0.34 -1.64

Structure: N#CNC(=S)Nc1ccc(C(F)(F)F)cc1

9
C2H3N3S
N 0.28 0.46 -1.16
H 0.67 1.24 -0.66
N -0.27 -0.48 0.86
H 0.29 0.44 -2.16
N 0.72 1.50 2.01
H -0.69 -1.25 1.37
C -0.29 -0.58 -0.52
S -0.96 -1.89 -1.25
C 0.25 0.56 1.52

Structure: N#CNC(N)=S